**Computed bond strengths of O=S(=O)(Nc1nnn[nH]1)C1CCc2cnccc2C1 (gas phase, 298.15 K, ±0.03 eV)**

{"bond": "N-S", "radicals_formed": "O=[S](=O)C1CCc2cnccc2C1 + [NH]c1nnn[nH]1", "bond_dissociation_enthalpy_ev": 2.782}
{"bond": "C-S", "radicals_formed": "O=[S](=O)Nc1nnn[nH]1 + [CH]1CCc2cnccc2C1", "bond_dissociation_enthalpy_ev": 3.317}
{"bond": "C-H", "radicals_formed": "O=S(=O)(Nc1nnn[nH]1)C1C[CH]c2cnccc2C1 + [H]", "bond_dissociation_enthalpy_ev": 3.756}
{"bond": "C-H", "radicals_formed": "O=S(=O)(Nc1nnn[nH]1)C1[CH]c2ccncc2CC1 + [H]", "bond_dissociation_enthalpy_ev": 3.821}
{"bond": "N-H", "radicals_formed": "O=S(=O)([N]c1nnn[nH]1)C1CCc2cnccc2C1 + [H]", "bond_dissociation_enthalpy_ev": 4.150}
{"bond": "C-H", "radicals_formed": "O=S(=O)(Nc1nnn[nH]1)[C]1CCc2cnccc2C1 + [H]", "bond_dissociation_enthalpy_ev": 4.177}
{"bond": "C-H", "radicals_formed": "O=S(=O)(Nc1nnn[nH]1)C1[CH]Cc2cnccc2C1 + [H]", "bond_dissociation_enthalpy_ev": 4.367}
{"bond": "N-H", "radicals_formed": "O=S(=O)(NC1=NN=N[N]1)C1CCc2cnccc2C1 + [H]", "bond_dissociation_enthalpy_ev": 4.452}
{"bond": "C-H", "radicals_formed": "O=S(=O)(Nc1nnn[nH]1)C1CCc2[c]nccc2C1 + [H]", "bond_dissociation_enthalpy_ev": 4.634}
{"bond": "C-H", "radicals_formed": "O=S(=O)(Nc1nnn[nH]1)C1CCc2cn[c]cc2C1 + [H]", "bond_dissociation_enthalpy_ev": 4.691}
{"bond": "C-H", "radicals_formed": "O=S(=O)(Nc1nnn[nH]1)C1CCc2cnc[c]c2C1 + [H]", "bond_dissociation_enthalpy_ev": 4.922}
{"bond": "C-N", "radicals_formed": "[NH]S(=O)(=O)C1CCc2cnccc2C1 + [c]1nnn[nH]1", "bond_dissociation_enthalpy_ev": 4.923}